**Acidities of CSc1ccc(S)s1, computed (gas phase, 298.15 K, from a machine-learned potential, ±0.5 kcal/mol)**

| ion formed | atom | deprotonation enthalpy (kcal/mol) |
| --- | --- | --- |
| CSc1ccc([S-])s1 | S | 330.6 |